Geometry, calculated (isolated molecules, Å, at the energy minimum)

46
C14H26N2O3S
C -2.191 -2.900 0.684
H 3.342 2.589 0.930
C 2.312 2.508 0.563
C 3.016 0.501 -0.871
H 4.626 2.966 -2.647
C -0.033 -1.984 0.233
H -3.887 -1.180 -0.658
N 0.666 1.023 -0.451
H 2.342 1.598 -2.614
C -1.130 -0.907 0.001
H -2.169 -1.144 1.859
H 1.549 4.238 -0.207
H 3.966 0.345 -0.352
H 4.779 2.418 -1.001
C 3.181 3.824 -1.349
H -0.581 -3.033 2.067
H 0.358 -2.318 -0.726
O -0.210 0.642 1.872
H -5.056 -3.832 1.848
C -0.728 -3.134 0.992
H 2.784 4.324 -2.234
H 0.490 1.865 -0.995
H 0.801 -1.585 0.806
C -4.715 -1.777 1.250
S -0.629 0.717 0.502
H 2.009 0.437 1.019
C -2.336 -1.389 0.805
H 3.819 4.548 -0.826
H 1.646 2.746 1.391
H -3.883 0.108 0.542
H -4.608 -3.626 0.146
C -4.421 -3.269 1.167
C 2.015 1.067 0.130
O -1.665 1.626 0.111
H 2.653 -0.482 -1.177
N 2.033 3.419 -0.542
H -5.743 -1.602 0.929
C 3.280 1.362 -2.106
C 4.048 2.644 -1.780
C -3.734 -0.962 0.403
H 3.870 0.767 -2.805
H -4.639 -1.461 2.293
H -1.377 -0.808 -1.056
H -2.398 -3.185 -0.362
H -0.373 -4.116 0.687
O -3.080 -3.586 1.529
SMILES: O=S(=O)(N[C@H]1CCCCNC1)[C@H]1CC[C@H]2OCCC[C@@H]21

46
C14H26N2O3S
H -0.495 -1.285 1.258
O 1.959 0.422 -1.419
H -1.589 0.657 0.509
C 1.467 3.437 -0.904
C -1.430 -4.199 0.764
C -2.052 2.751 0.223
H 1.528 -5.811 -0.165
C -0.383 1.499 -1.102
H -0.695 -5.304 -0.914
H 0.540 6.341 0.764
H 1.869 -1.965 1.019
S 0.852 0.364 -0.512
N 0.130 -1.093 -0.707
O -0.708 4.774 0.530
H -1.242 -3.066 -1.033
C -0.181 -1.945 0.451
H 1.189 -5.233 1.468
H -1.233 -4.079 1.832
C 1.446 4.942 -0.622
C -0.683 3.375 0.368
H -0.782 -6.243 0.568
C 1.062 -2.691 0.924
O 1.046 0.596 0.891
C -1.340 -2.859 0.034
C 0.975 -5.062 0.402
H 2.012 2.920 -0.112
H 0.596 -1.610 -1.444
H -2.457 -4.559 0.685
H 2.460 5.320 -0.483
C 0.625 5.266 0.619
H 2.450 -3.765 -0.098
C -0.513 -5.265 0.163
N 1.445 -3.742 -0.012
H -2.502 0.948 -0.958
H -0.152 2.916 1.215
H -2.624 3.331 -0.503
H -2.615 2.716 1.153
H -0.486 1.236 -2.153
H -2.267 -2.296 0.152
H 0.880 -3.102 1.925
H -0.498 3.521 -1.721
H 1.107 4.833 1.505
H 1.977 3.219 -1.841
C 0.019 2.974 -0.924
C -1.719 1.350 -0.321
H 1.013 5.469 -1.475
SMILES: O=S(=O)(N[C@H]1CCCCNC1)[C@H]1CC[C@@H]2OCCC[C@@H]12

18
C7H7NO3
C -2.997 0.836 -1.303
H 0.696 -2.103 2.441
C 0.948 -1.389 1.673
C 2.358 -1.056 1.473
C -0.025 -0.832 0.930
H 3.610 0.213 0.201
O -1.941 0.258 -0.521
C 2.593 -0.083 0.409
H 1.710 1.162 -1.096
O -0.486 1.483 -1.726
N 0.263 0.089 -0.066
O 3.259 -1.550 2.139
H -3.008 1.914 -1.174
C -0.726 0.687 -0.858
H -2.857 0.597 -2.353
H -1.069 -1.060 1.057
C 1.581 0.443 -0.304
H -3.908 0.391 -0.922
SMILES: COC(=O)n1ccc(=O)cc1

26
C10H16
H -0.230 -1.681 -1.953
H 2.523 -0.556 1.786
C -1.310 -1.327 -0.071
H -1.580 -0.440 1.881
C 0.422 0.712 -0.494
H 1.428 1.618 1.926
C -0.299 0.988 0.817
H -2.389 0.422 0.600
H 1.400 1.022 -2.420
H 0.346 0.602 2.883
H 0.983 -1.377 1.628
H -0.735 1.986 0.880
H 2.503 0.182 -0.454
H -1.480 1.035 -1.361
C -0.601 0.426 -1.554
C 0.539 1.358 -1.856
H 0.260 2.388 -2.033
C 1.555 -0.274 -0.163
C -1.010 -1.018 -1.581
H -2.230 -1.906 0.016
H -0.516 -1.965 0.316
C -1.454 -0.081 0.857
C 1.523 -0.469 1.363
H 1.484 -1.221 -0.700
H -1.893 -1.179 -2.199
C 0.762 0.753 1.886
SMILES: C1C[C@H]2CCC[C@]23C[C@H]3C1